Calculated positions (Å), displacements from the relaxed shape (Å), forces (kJ/mol/Å, ±0.9) and work on the way back, half of force times distance (kJ/mol), a distorted molecule. Atoms in the order of the SMILES, hydrogens last

C=C/C=C(/O)C(=O)S

14
positions, displacements, forces, work
C -1.330 -0.283 2.400 -0.020 0.015 -0.016 -79.1 -41.0 242.8 1.5
C -0.857 -0.361 1.153 -0.007 -0.015 -0.004 12.9 28.1 57.0 0.4
C 0.150 0.501 0.647 -0.006 -0.076 -0.039 71.9 116.7 61.1 5.8
C 0.747 0.601 -0.541 -0.021 -0.065 -0.026 277.7 286.8 26.7 12.6
O 1.777 1.728 -0.833 0.106 0.069 -0.133 -448.1 54.5 1524.5 123.2
C 0.714 -0.215 -1.699 0.080 -0.037 0.033 -227.7 -219.7 -123.4 7.1
O 1.236 0.074 -2.736 -0.070 -0.030 -0.030 65.1 5.0 -39.9 1.8
S -0.432 -1.750 -1.681 0.030 -0.185 0.076 134.7 83.4 -108.7 9.8
H -2.170 -1.034 2.754 -0.103 -0.048 -0.006 185.1 175.0 -69.0 13.5
H -0.874 0.444 3.188 0.063 0.012 0.067 -101.1 -130.9 -152.7 9.1
H -1.243 -1.071 0.508 0.016 0.020 0.016 -88.0 -125.7 -96.5 2.7
H 0.471 1.246 1.355 -0.002 -0.082 -0.045 12.1 34.7 9.9 1.7
H 1.850 1.526 -1.602 -0.148 -0.032 0.005 219.2 -290.0 -1451.2 15.2
H -0.077 -2.010 -3.004 0.046 -0.148 0.013 -34.6 23.0 119.3 1.7

Sum of the work: 206.1 kJ/mol. Energy above the relaxed shape: 223.3 kJ/mol